Conformers, calculated (gas phase, atoms numbered as in the SMILES, hydrogens last, machine-learned potential, ±0.4 kJ/mol):

C=C[C@@H](S/C=C\C=O)c1ccc(C)cc1:

conformer: shape, energy above the lowest (kJ/mol)
1: C1-C2-C3-S4 115°; C2-C3-S4-C5 -60°; C3-S4-C5-C6 -167°; C5-C6-C7-O8 -178°; C2-C3-C9-C10 123°, 0.0
2: C1-C2-C3-S4 115°; C2-C3-S4-C5 -60°; C3-S4-C5-C6 -171°; C5-C6-C7-O8 -178°; C2-C3-C9-C10 118°, 0.1
3: C1-C2-C3-S4 111°; C2-C3-S4-C5 172°; C3-S4-C5-C6 167°; C5-C6-C7-O8 178°; C2-C3-C9-C10 114°, 2.1
4: C1-C2-C3-S4 110°; C2-C3-S4-C5 172°; C3-S4-C5-C6 174°; C5-C6-C7-O8 178°; C2-C3-C9-C10 115°, 2.2
5: C1-C2-C3-S4 -3°; C2-C3-S4-C5 74°; C3-S4-C5-C6 -166°; C5-C6-C7-O8 -178°; C2-C3-C9-C10 157°, 3.5

CS[C@@H](CO)Cc1ccc(N)cc1:

1: C1-S2-C3-C4 143°; S2-C3-C4-O5 -63°; C3-C4-O5-H20 51°; S2-C3-C6-C7 62°; C3-C6-C7-C8 77°, 0.0
2: C1-S2-C3-C4 -68°; S2-C3-C4-O5 -55°; C3-C4-O5-H20 45°; S2-C3-C6-C7 168°; C3-C6-C7-C8 -73°, 3.4
3: C1-S2-C3-C4 155°; S2-C3-C4-O5 -65°; C3-C4-O5-H20 51°; S2-C3-C6-C7 174°; C3-C6-C7-C8 108°, 4.9
4: C1-S2-C3-C4 -64°; S2-C3-C4-O5 -53°; C3-C4-O5-H20 41°; S2-C3-C6-C7 62°; C3-C6-C7-C8 -101°, 5.1
5: C1-S2-C3-C4 -46°; S2-C3-C4-O5 -56°; C3-C4-O5-H20 35°; S2-C3-C6-C7 -58°; C3-C6-C7-C8 96°, 5.8